**Computed bond dissociation enthalpy by substituent (isolated molecules, 298.15 K, ±0.02 eV)**

{"substituent": "ethynyl", "molecule": "C#CC(C)CCC=C", "product": "C#C[CH]CCC=C + [CH3]", "bond_dissociation_enthalpy_ev": 3.427}
{"substituent": "hydroxy", "molecule": "C=CCCC(C)O", "product": "C=CCC[CH]O + [CH3]", "bond_dissociation_enthalpy_ev": 3.751}
{"substituent": "methylthio", "molecule": "C=CCCC(C)SC", "product": "C=CCC[CH]SC + [CH3]", "bond_dissociation_enthalpy_ev": 3.588}
{"substituent": "bromo", "molecule": "C=CCCC(C)Br", "product": "C=CCC[CH]Br + [CH3]", "bond_dissociation_enthalpy_ev": 3.910}
{"substituent": "phenyl", "molecule": "C=CCCC(C)c1ccccc1", "product": "C=CCC[CH]c1ccccc1 + [CH3]", "bond_dissociation_enthalpy_ev": 3.377}
{"substituent": "aminomethyl", "molecule": "C=CCCC(C)CN", "product": "C=CCC[CH]CN + [CH3]", "bond_dissociation_enthalpy_ev": 3.829}
{"substituent": "dimethylamino", "molecule": "C=CCCC(C)N(C)C", "product": "C=CCC[CH]N(C)C + [CH3]", "bond_dissociation_enthalpy_ev": 3.516}
{"substituent": "carboxy", "molecule": "C=CCCC(C)C(=O)O", "product": "C=CCC[CH]C(=O)O + [CH3]", "bond_dissociation_enthalpy_ev": 3.609}
{"substituent": "sulfooxy", "molecule": "C=CCCC(C)OS(=O)(=O)O", "product": "C=CCC[CH]OS(=O)(=O)O + [CH3]", "bond_dissociation_enthalpy_ev": 4.007}
{"substituent": "vinyl", "molecule": "C=CCCC(C)C=C", "product": "C=C[CH]CCC=C + [CH3]", "bond_dissociation_enthalpy_ev": 3.276}
{"substituent": "azidocarbonyl", "molecule": "C=CCCC(C)C(=O)N=[N+]=[N-]", "product": "C=CCC[CH]C(=O)N=[N+]=[N-] + [CH3]", "bond_dissociation_enthalpy_ev": 3.568}
{"substituent": "tert-butyl", "molecule": "C=CCCC(C)C(C)(C)C", "product": "C=CCC[CH]C(C)(C)C + [CH3]", "bond_dissociation_enthalpy_ev": 3.724}